Isomers, calculated (gas phase, 298.15 K):

C8H14O3 (±0.2 kcal/mol)

isomer	ΔH relative to the lowest isomer listed (kcal/mol)
CC(C)[C@H]1CO[C@@H](C(=O)O)C1	0.6
CC(C)[C@H]1CO[C@H](C(=O)O)C1	0.0

C10H21BN2O4 (±0.3 kcal/mol)

isomer	ΔH relative to the lowest isomer listed (kcal/mol)
NNCO[C@H]1C[C@H]1CO[C@@H]1CC[C@H](B(O)O)C1	1.1
NNCO[C@H]1C[C@H]1CO[C@@H]1CC[C@@H](B(O)O)C1	3.2
NNCO[C@H]1C[C@H]1CO[C@H]1CC[C@@H](B(O)O)C1	5.4
NNCO[C@H]1C[C@@H]1CO[C@H]1CC[C@H](B(O)O)C1	0.0

C8H9N3OS2 (±0.6 kcal/mol)

isomer	ΔH relative to the lowest isomer listed (kcal/mol)
C#Cc1nc(S)c(CN)c(NO)c1S	18.2
CSc1nnncc1CC(=O)[C@H]1CS1	0.0